Calculated conformers of CC(=O)c1n[nH]c(Br)n1 (gas phase, atoms numbered as in the SMILES, hydrogens last, from a machine-learned potential, ±0.4 kJ/mol):

conformer  shape              energy above the lowest (kJ/mol)
1          C1-C2-C4-N5 -180°  0.0
2          C1-C2-C4-N5 0°     0.1